A relaxed molecule, calculated positions (Å). Atoms in the order of the SMILES, hydrogens last

atom x y z
C1 0.53 1.93 -0.40
C2 0.38 0.70 0.10
C3 -0.28 -0.39 -0.66
S4 0.78 -1.81 -0.97
O5 -1.53 -0.79 0.02
C6 -1.34 -1.30 1.19
N7 -1.16 -1.77 2.24
H8 0.16 2.18 -1.39
H9 1.02 2.71 0.16
H10 0.76 0.45 1.08
H11 -0.63 -0.06 -1.63
H12 1.30 -1.86 0.27

SMILES: C=C[C@@H](S)OC#N